Acidities of CS(=O)(=O)CCN=O (calculated, isolated molecules, 298.15 K, ±1.9 kJ/mol)

ion formed	atom	deprotonation enthalpy (kJ/mol)
CS(=O)(=O)[CH-]CN=O	C	1477.1
[CH2-]S(=O)(=O)CCN=O	C	1501.7